One bond to hydrogen stretched or pressed, calculated positions (Å) and forces (eV/Å, ±0.009). Atoms in the order of the SMILES, hydrogens last

molecule,bond,relaxed length (Å),length (Å),"force on H, away from its neighbour (eV/Å)",energy above the relaxed shape (eV)
COCO[P@@](C)(=O)OC,C9–H19,1.088,1.414,-4.567,1.008

COCO[P@@](C)(=O)OC

Positions:
C1 0.776 -0.793 2.356
O2 -0.286 0.077 1.998
C3 -1.254 -0.545 1.229
O4 -0.750 -0.941 -0.047
P5 -0.558 0.166 -1.182
C6 -0.476 -0.848 -2.638
O7 -1.563 1.229 -1.139
O8 0.938 0.674 -1.058
C9 1.209 1.892 -0.346
H10 0.391 -1.682 2.861
H11 1.347 -1.097 1.478
H12 1.417 -0.242 3.037
H13 -2.063 0.167 1.096
H14 -1.594 -1.472 1.692
H15 0.320 -1.582 -2.541
H16 -0.282 -0.210 -3.496
H17 -1.428 -1.356 -2.770
H18 1.060 1.741 0.720
H19 0.352 2.919 -0.803
H20 2.244 2.140 -0.554

Forces:
C1 0.004 -0.021 0.018
O2 0.004 -0.004 -0.005
C3 0.008 0.005 -0.005
O4 0.020 0.010 0.006
P5 -0.229 0.056 0.004
C6 -0.017 -0.013 0.009
O7 0.030 -0.103 -0.033
O8 0.072 0.454 0.154
C9 -2.292 2.533 -1.426
H10 0.004 0.011 -0.014
H11 -0.008 0.002 0.005
H12 0.000 0.004 -0.002
H13 0.001 0.002 -0.004
H14 -0.006 -0.008 0.003
H15 0.012 -0.015 0.000
H16 0.006 0.016 -0.021
H17 0.015 0.013 0.010
H18 -0.239 0.182 -0.075
H19 2.772 -3.298 1.517
H20 -0.158 0.172 -0.141